# C56 fullerenes with a closed shell (from a machine-learned potential, ±17 kJ/mol), calculated

| cage | pairs of pentagons that share an edge | roundness (shortest over longest axis) | energy above the lowest C56 cage with a closed shell (kJ/mol) |
| --- | --- | --- | --- |
| C56 no. 180 | 9 | 0.76 | 464 |
| C56 no. 576 | 9 | 0.71 | 548 |
| C56 no. 686 | 10 | 0.66 | 596 |
| C56 no. 151 | 10 | 0.68 | 582 |
| C56 no. 581 | 8 | 0.80 | 379 |
| C56 no. 426 | 11 | 0.64 | 808 |
| C56 no. 666 | 8 | 0.70 | 453 |
| C56 no. 821 | 7 | 0.79 | 301 |
| C56 no. 766 | 7 | 0.72 | 390 |
| C56 no. 335 | 11 | 0.58 | 742 |
| C56 no. 862 | 5 | 0.78 | 125 |
| C56 no. 266 | 9 | 0.67 | 457 |
| C56 no. 404 | 10 | 0.60 | 791 |
| C56 no. 806 | 7 | 0.80 | 325 |
| C56 no. 197 | 9 | 0.64 | 497 |
| C56 no. 813 | 7 | 0.79 | 339 |
| C56 no. 130 | 10 | 0.63 | 640 |
| C56 no. 289 | 8 | 0.73 | 349 |
| C56 no. 683 | 9 | 0.63 | 601 |
| C56 no. 112 | 9 | 0.67 | 526 |
| C56 no. 273 | 10 | 0.68 | 477 |
| C56 no. 363 | 8 | 0.74 | 397 |
| C56 no. 375 | 9 | 0.72 | 497 |
| C56 no. 423 | 10 | 0.63 | 738 |
| C56 no. 292 | 10 | 0.64 | 575 |
| C56 no. 906 | 6 | 0.93 | 197 |
| C56 no. 579 | 9 | 0.81 | 474 |
| C56 no. 416 | 9 | 0.70 | 553 |
| C56 no. 833 | 7 | 0.80 | 343 |
| C56 no. 319 | 11 | 0.61 | 667 |

---

# C58 fullerenes with a closed shell (±0.17 eV)

| cage | pairs of pentagons that share an edge | roundness (shortest over longest axis) | energy above the lowest C58 cage with a closed shell (eV) |
| --- | --- | --- | --- |
| C58 no. 18 | 13 | 0.56 | 8.64 |
| C58 no. 866 | 9 | 0.65 | 6.15 |
| C58 no. 324 | 10 | 0.68 | 5.05 |
| C58 no. 266 | 9 | 0.66 | 4.49 |
| C58 no. 648 | 7 | 0.80 | 2.95 |
| C58 no. 653 | 7 | 0.80 | 2.54 |
| C58 no. 809 | 7 | 0.74 | 2.75 |
| C58 no. 834 | 9 | 0.60 | 6.72 |
| C58 no. 218 | 10 | 0.62 | 5.40 |
| C58 no. 226 | 10 | 0.61 | 6.25 |
| C58 no. 1088 | 6 | 0.75 | 2.23 |
| C58 no. 985 | 6 | 0.74 | 2.45 |
| C58 no. 949 | 8 | 0.85 | 3.62 |
| C58 no. 620 | 8 | 0.75 | 3.72 |
| C58 no. 439 | 10 | 0.66 | 6.44 |
| C58 no. 1197 | 5 | 0.89 | 0.88 |
| C58 no. 424 | 10 | 0.70 | 6.06 |
| C58 no. 1175 | 6 | 0.93 | 1.93 |
| C58 no. 873 | 7 | 0.67 | 3.93 |
| C58 no. 427 | 10 | 0.69 | 6.15 |
| C58 no. 651 | 9 | 0.70 | 6.01 |
| C58 no. 794 | 8 | 0.68 | 3.91 |
| C58 no. 338 | 9 | 0.61 | 5.82 |
| C58 no. 639 | 7 | 0.80 | 2.88 |
| C58 no. 108 | 9 | 0.64 | 5.04 |
| C58 no. 876 | 8 | 0.72 | 4.13 |
| C58 no. 365 | 10 | 0.62 | 6.22 |
| C58 no. 36 | 12 | 0.55 | 7.44 |
| C58 no. 632 | 9 | 0.84 | 4.63 |
| C58 no. 682 | 8 | 0.68 | 4.65 |

---

# C58 fullerenes with a closed shell (±17 kJ/mol)

| cage | pairs of pentagons that share an edge | roundness (shortest over longest axis) | energy above the lowest C58 cage with a closed shell (kJ/mol) |
| --- | --- | --- | --- |
| C58 no. 736 | 8 | 0.77 | 375 |
| C58 no. 212 | 10 | 0.59 | 548 |
| C58 no. 213 | 10 | 0.62 | 526 |
| C58 no. 1090 | 6 | 0.75 | 238 |
| C58 no. 1190 | 6 | 0.78 | 277 |
| C58 no. 379 | 9 | 0.68 | 496 |
| C58 no. 945 | 8 | 0.76 | 390 |
| C58 no. 1104 | 6 | 0.79 | 163 |
| C58 no. 88 | 10 | 0.66 | 566 |
| C58 no. 1114 | 7 | 0.76 | 318 |
| C58 no. 239 | 9 | 0.61 | 496 |
| C58 no. 451 | 9 | 0.69 | 461 |
| C58 no. 445 | 8 | 0.74 | 324 |
| C58 no. 516 | 8 | 0.69 | 395 |
| C58 no. 74 | 10 | 0.63 | 580 |
| C58 no. 91 | 9 | 0.66 | 488 |
| C58 no. 157 | 10 | 0.65 | 532 |
| C58 no. 1064 | 6 | 0.74 | 234 |
| C58 no. 353 | 10 | 0.66 | 553 |
| C58 no. 219 | 9 | 0.62 | 501 |

---

# C60 fullerenes with a closed shell (from a machine-learned potential, ±4 kcal/mol)

| cage | pairs of pentagons that share an edge | roundness (shortest over longest axis) | energy above the lowest C60 cage with a closed shell (kcal/mol) |
| --- | --- | --- | --- |
| C60 no. 387 | 10 | 0.59 | 231.7 |
| C60 no. 755 | 9 | 0.71 | 199.4 |
| C60 no. 772 | 9 | 0.69 | 208.1 |
| C60 no. 1256 | 8 | 0.70 | 188.9 |

---

# Isomers of C58 with a closed shell (from a machine-learned potential, ±17 kJ/mol)

| cage | pairs of pentagons that share an edge | roundness (shortest over longest axis) | energy above the lowest C58 cage with a closed shell (kJ/mol) |
| --- | --- | --- | --- |
| C58 no. 1136 | 5 | 0.79 | 127 |
| C58 no. 1170 | 6 | 0.87 | 201 |
| C58 no. 1130 | 6 | 0.80 | 243 |
| C58 no. 406 | 7 | 0.72 | 265 |
| C58 no. 646 | 8 | 0.76 | 355 |
| C58 no. 277 | 8 | 0.71 | 360 |
| C58 no. 291 | 8 | 0.66 | 369 |
| C58 no. 688 | 8 | 0.73 | 378 |
| C58 no. 847 | 8 | 0.72 | 414 |
| C58 no. 437 | 9 | 0.75 | 415 |
| C58 no. 378 | 9 | 0.68 | 433 |
| C58 no. 272 | 9 | 0.68 | 494 |
| C58 no. 180 | 10 | 0.65 | 523 |
| C58 no. 327 | 9 | 0.61 | 526 |
| C58 no. 100 | 10 | 0.68 | 575 |
| C58 no. 377 | 9 | 0.63 | 585 |
| C58 no. 330 | 10 | 0.66 | 593 |
| C58 no. 357 | 11 | 0.60 | 653 |
| C58 no. 211 | 11 | 0.59 | 678 |
| C58 no. 358 | 12 | 0.56 | 834 |

---

# Isomers of C60 with a closed shell (machine-learned potential, ±17 kJ/mol)

| cage | pairs of pentagons that share an edge | roundness (shortest over longest axis) | energy above the lowest C60 cage with a closed shell (kJ/mol) |
| --- | --- | --- | --- |
| C60 no. 1774 | 5 | 0.79 | 462 |
| C60 no. 1550 | 6 | 0.79 | 559 |
| C60 no. 1358 | 6 | 0.79 | 568 |
| C60 no. 1399 | 6 | 0.74 | 593 |
| C60 no. 766 | 7 | 0.74 | 626 |
| C60 no. 632 | 7 | 0.74 | 644 |
| C60 no. 547 | 7 | 0.68 | 677 |
| C60 no. 1475 | 7 | 0.73 | 705 |
| C60 no. 408 | 8 | 0.65 | 716 |
| C60 no. 380 | 8 | 0.65 | 726 |
| C60 no. 622 | 8 | 0.74 | 746 |
| C60 no. 230 | 9 | 0.66 | 784 |
| C60 no. 957 | 9 | 0.71 | 810 |
| C60 no. 1211 | 8 | 0.66 | 814 |
| C60 no. 699 | 9 | 0.71 | 816 |
| C60 no. 1191 | 8 | 0.64 | 842 |
| C60 no. 1276 | 8 | 0.65 | 865 |
| C60 no. 1025 | 9 | 0.64 | 887 |
| C60 no. 403 | 10 | 0.65 | 905 |
| C60 no. 74 | 11 | 0.57 | 1079 |